# Tautomers, calculated (isolated molecules, 298.15 K, from a machine-learned potential, ±0.6 kcal/mol)

tautomer A,tautomer B,ΔH (A to B) (kcal/mol),ΔG (A to B) (kcal/mol),B at equilibrium (%)
C=CCCC(=O)OC(=O)CC(F)F,C=CCC=C(O)OC(=O)CC(F)F,16.5,16.7,<1
C=CCCC(=O)OC(=O)CC(F)F,C=CCCC(=O)OC(O)=CC(F)F,15.7,16.1,<1
C=CCCC(=O)OC(=O)CC(F)F,C=CCC=C(O)OC(O)=CC(F)F,40.9,40.8,<1
C=CCCC(=O)OC(=O)CNC(C)=O,C=CCC=C(O)OC(=O)CN=C(C)O,30.1,29.9,<1
C=CCCC(=O)OC(=O)CNC(C)=O,C=CCC=C(O)OC(=O)CNC(=C)O,41.7,42.3,<1
C=CCCC(=O)OC(=O)CNC(C)=O,C=CCC=C(O)OC(O)=CNC(C)=O,37.0,36.8,<1
C=CCCC(=O)OC(=O)CNC(C)=O,C=CCC=C(O)OC(O)=CN=C(C)O,49.5,49.1,<1